Conformers of COc1c(C)cccc1OC(C)=O, calculated (gas phase, atoms numbered as in the SMILES, hydrogens last, machine-learned potential, ±0.4 kJ/mol):

conformer: shape, ΔE (kJ/mol)
1: C1-O2-C3-C4 70°; C8-C9-O10-C11 -114°; C9-O10-C11-C12 -173°, 0.00
2: C1-O2-C3-C4 -101°; C8-C9-O10-C11 -105°; C9-O10-C11-C12 -172°, 1.65
3: C1-O2-C3-C4 -110°; C8-C9-O10-C11 -115°; C9-O10-C11-C12 16°, 9.02